Calculated bond dissociation enthalpy by substituent (isolated molecules, 298.15 K, machine-learned potential, ±0.02 eV)

substituent: molecule; product; bond dissociation enthalpy (eV)
H: NC(=O)NC1CCC1; N[C]=O + [NH]C1CCC1; 4.036
4-chlorophenyl: O=C(Nc1ccc(Cl)cc1)NC1CCC1; O=[C]Nc1ccc(Cl)cc1 + [NH]C1CCC1; 4.059
benzyl: O=C(NCc1ccccc1)NC1CCC1; O=[C]NCc1ccccc1 + [NH]C1CCC1; 4.071
dimethylamino: CN(C)NC(=O)NC1CCC1; CN(C)N[C]=O + [NH]C1CCC1; 4.165
propynyl: CC#CNC(=O)NC1CCC1; CC#CN[C]=O + [NH]C1CCC1; 4.304
formyl: O=CNC(=O)NC1CCC1; O=[C]NC=O + [NH]C1CCC1; 4.328